Bonds broken and formed (calculated, gas phase, 298.15 K, bond dissociation enthalpies in kJ/mol, ±2 kJ/mol)

N#CCCC([SiH3])C=O + hydrogen, [H][H] → N#CCCC[SiH3] + formaldehyde, C=O; broken C-C in N#CCCC([SiH3])C=O 339.7, H-H in hydrogen, [H][H] 435.4; formed C-H in N#CCCC[SiH3] 411.5, C-H in formaldehyde, C=O 368.5; ΔH 775.1 - 780.0 = -4.9 kJ/mol

Nc1ccc(CC([SiH3])C=O)cc1 + hydrogen peroxide, OO → Nc1ccc(CC(O)[SiH3])cc1 + formic acid, O=CO; broken C-C in Nc1ccc(CC([SiH3])C=O)cc1 341.7, O-O in hydrogen peroxide, OO 209.5; formed C-O in Nc1ccc(CC(O)[SiH3])cc1 376.4, C-O in formic acid, O=CO 456.8; ΔH 551.2 - 833.2 = -282.0 kJ/mol